## Proton affinities, computed (isolated molecules, 298.15 K, from a machine-learned potential, ±0.4 kcal/mol)

### COCC(=O)Cl

| ion formed | atom | proton affinity (kcal/mol) |
| --- | --- | --- |
| C[OH+]CC(=O)Cl | O | 184.6 |
| COCC(=[OH+])Cl | O | 184.0 |

### C[Si](C)(C)CC(=O)Cl

| ion formed | atom | proton affinity (kcal/mol) |
| --- | --- | --- |
| C[Si](C)(C)CC(=[OH+])Cl | O | 193.0 |

### N#CCC(=O)Cl

| ion formed | atom | proton affinity (kcal/mol) |
| --- | --- | --- |
| [NH+]#CCC(=O)Cl | N | 180.0 |
| N#CCC(=[OH+])Cl | O | 167.2 |

### N#CCCC(=O)Cl

| ion formed | atom | proton affinity (kcal/mol) |
| --- | --- | --- |
| [NH+]#CCCC(=O)Cl | N | 187.4 |
| N#CCCC(=[OH+])Cl | O | 174.6 |